**Calculated reaction enthalpies from bond strengths (isolated molecules, 298.15 K, bond dissociation enthalpies in kcal/mol, ±0.5 kcal/mol)**

CC#CCC(=O)CO + ClCl (chlorine) -> OCCl + CC#CCC(=O)Cl; broken C-C in CC#CCC(=O)CO 83.5, Cl-Cl in ClCl (chlorine) 57.8; formed C-Cl in OCCl 83.2, C-Cl in CC#CCC(=O)Cl 84.0; ΔH 141.3 - 167.2 = -25.9 kcal/mol